Isomers, calculated (gas phase, 298.15 K):

C11H13FO2 (±3 kJ/mol):

isomer: ΔH relative to the lowest isomer listed (kJ/mol)
CC(=O)O[C@H](C)Cc1ccc(F)cc1: 0
O=C(CCF)C[C@H](O)c1ccccc1: 65
O=CC[C@H](CF)COc1ccccc1: 121
C=C[C@H](OC/C=C/CF)c1ccco1: 304

C5H5NS2 (±1.5 kJ/mol):

Sc1ccnc(S)c1: 0
Sc1ccc(S)nc1: 7

C8H13N3OSi (±2 kJ/mol):

C[Si](C)(C)c1nccc(C(N)=O)n1: 0
C[Si](C)(C)[C@H](O)c1c[nH]nc1C#N: 149
CC(=O)c1ncnnc1[Si](C)(C)C: 180

C6H9NO2 (±0.8 kJ/mol):

N#CCCO/C=C/CO: 0
N#CCCO/C=C\CO: 2

C7H5NO2 (±1.9 kJ/mol):

O=CC(=O)c1ccncc1: 0
C=C/C=C(\C#N)C(=O)C=O: 102
C=C/C=C(\C=O)C(=O)C#N: 107
C#C[C@H]1C[C@H](C#N)OC1=O: 116
C#CCC(=O)C(=O)CC#N: 163
C#CC(=O)CCC(=O)C#N: 171

C13H16N2OS (±3 kJ/mol):

O=C(Nc1ccccc1)N[C@]12CCC[C@H]1CS2: 0
O=C(Nc1ccccc1)N[C@H]1CCC[C@H]2S[C@H]21: 3
CCc1nnc(CCc2cc(C)ccc2S)o1: 62
COc1ccc(C(C)C)cc1Nc1cncs1: 101
C(=C\[C@H]1NCCS1)/c1cc2c(cn1)CCCO2: 114

C6H11N3S (±1.9 kJ/mol):

CC(C)NC(=S)NCC#N: 0
CSc1c[nH]c(N(C)C)n1: 32
CSc1cc(N(C)C)n[nH]1: 85
CSc1cc(N(C)C)[nH]n1: 91
CSN1CCN(C#N)CC1: 115
C#CCNC(=S)NN(C)C: 257

C12H16O3 (±1 kJ/mol):

CC(=O)CC[C@H](O)[C@H](O)c1ccccc1: 0
CC(=O)CC[C@H](O)[C@@H](O)c1ccccc1: 0